**Isomers, computed (isolated molecules, 298.15 K, from a machine-learned potential, ±0.018 eV)**

C5H10S:

isomer: ΔH relative to the lowest isomer listed (eV)
CCC/C=C\S: 0.000
CSC1CCC1: 0.327

C6H8N4O2:

C[C@H](C(N)=O)n1ncnc1C=O: 0.000
CC(=O)Nc1nncc(CO)n1: 0.732
COc1cnc(NC(C)=O)nn1: 0.922
O=C(CNO)Nc1ccncn1: 1.134
CC(=O)N[C@H]1CNc2nnoc21: 2.187